Calculated tautomeric equilibria (gas phase, 298.15 K, ±0.5 kcal/mol)

tautomer A,tautomer B,ΔH (A to B) (kcal/mol),ΔG (A to B) (kcal/mol),B at equilibrium (%)
C=CC1CCCC1OC(=C)O,C=CC1CCCC1OC(C)=O,-25.7,-26.8,>99